Enthalpies of isomers of C5H8O2S (calculated, gas phase, 298.15 K, ±0.18 kcal/mol)

isomer	ΔH relative to the lowest isomer listed (kcal/mol)
CS/C=C\[C@H](O)C=O	0.0
CS/C=C/[C@H](O)C=O	1.0